Calculated positions (Å), a relaxed molecule. Atoms in the order of the SMILES, hydrogens last

25
C10H12O3
C 3.187 -2.516 1.400
C 1.670 -2.505 1.320
C 1.144 -1.408 0.414
O 1.607 -1.671 -0.900
C -0.366 -1.357 0.453
C -1.144 -0.385 -0.046
C -0.620 0.807 -0.739
O 0.514 0.881 -1.201
C -1.519 1.954 -0.884
C -1.325 3.167 -1.475
C -2.542 3.888 -1.313
C -3.380 3.058 -0.637
O -2.780 1.878 -0.365
H 3.560 -1.577 1.813
H 3.619 -2.644 0.411
H 3.540 -3.325 2.038
H 1.303 -3.461 0.940
H 1.239 -2.365 2.315
H 1.534 -0.441 0.752
H 1.420 -0.865 -1.396
H -0.864 -2.194 0.934
H -2.217 -0.445 0.068
H -0.419 3.483 -1.960
H -2.767 4.883 -1.651
H -4.393 3.161 -0.291

Bonds of each atom but hydrogen, with their lengths:
C1: C2 1.519, H14 1.092, H15 1.087, H16 1.089
C2: C1 1.519, C3 1.517, H17 1.092, H18 1.093
C3: C2 1.517, O4 1.418, C5 1.511, H19 1.096
O4: C3 1.418, H20 0.965
C5: C3 1.511, C6 1.341, H21 1.086
C6: C5 1.341, C7 1.475, H22 1.081
C7: C6 1.475, O8 1.227, C9 1.465
O8: C7 1.227
C9: C7 1.465, C10 1.363, O13 1.366
C10: C9 1.363, C11 1.424, H23 1.075
C11: C10 1.424, C12 1.359, H24 1.075
C12: C11 1.359, O13 1.351, H25 1.075
O13: C9 1.366, C12 1.351

Double bonds: C5=C6, C7=O8
Aromatic bonds: C9:C10, C9:O13, C10:C11, C11:C12, C12:O13

SMILES: CC[C@@H](O)/C=C\C(=O)c1ccco1